Deprotonation enthalpies (computed, isolated molecules, 298.15 K, machine-learned potential, ±0.5 kcal/mol)

NC1CCCC1CCO

ion formed	atom	deprotonation enthalpy (kcal/mol)
NC1CCCC1CC[O-]	O	371.2

CSc1cccc2ccc(NC(C)=O)cc12

ion formed	atom	deprotonation enthalpy (kcal/mol)
CSc1cccc2ccc([N-]C(C)=O)cc12	N	342.5
[CH2-]C(=O)Nc1ccc2cccc(SC)c2c1	C	362.2

C=CC(Br)CC(C=C)CN

ion formed	atom	deprotonation enthalpy (kcal/mol)
C=CC(Br)CC(C=C)C[NH-]	N	384.1

C#CC(=O)C(=O)Oc1ccccc1

ion formed	atom	deprotonation enthalpy (kcal/mol)
[C-]#CC(=O)C(=O)Oc1ccccc1	C	351.4

CSC(N)C(=O)OCC(C)=O

ion formed	atom	deprotonation enthalpy (kcal/mol)
CSC(N)C(=O)O[CH-]C(C)=O	C	353.0
[CH2-]C(=O)COC(=O)C(N)SC	C	354.5
CS[C-](N)C(=O)OCC(C)=O	C	357.1

NCCOC(=O)C(N)S

ion formed	atom	deprotonation enthalpy (kcal/mol)
NCCOC(=O)C(N)[S-]	S	336.5
NCCOC(=O)[C-](N)S	C	360.1
[NH-]CCOC(=O)C(N)S	N	388.2

COC(=O)c1cc(C#N)cc(C(C)=O)c1

ion formed	atom	deprotonation enthalpy (kcal/mol)
[CH2-]C(=O)c1cc(C#N)cc(C(=O)OC)c1	C	349.5

NCc1ccc(C=O)c(B(O)O)c1

ion formed	atom	deprotonation enthalpy (kcal/mol)
NCc1ccc(C=O)c(B([O-])O)c1	O	342.3
[NH-]Cc1ccc(C=O)c(B(O)O)c1	N	380.4